## Calculated bond lengths and angles of CP(C)(=O)CBr (gas phase, atoms numbered as in the SMILES, hydrogens last)

bond    length (Å)
C1-P2   1.796
P2-C3   1.796
P2=O4   1.475
P2-C5   1.818
C5-Br6  1.941

angle      value (degrees)
C1-P2-C3   106.0
C1-P2-O4   114.6
C1-P2-C5   105.6
C3-P2-O4   114.6
C3-P2-C5   105.5
O4-P2-C5   109.9
P2-C5-Br6  114.4